**Calculated reaction thermochemistry (isolated molecules, 298.15 K, from a machine-learned potential, ±3 kJ/mol)**

reaction: type | heat of reaction (kJ/mol) | ΔG (kJ/mol)
CN=Cc1ccc(N)cc1 + O[N+](=O)[O-] (nitric acid) -> CN=Cc1ccc(N)cc1[N+](=O)[O-] + O (water): nitration of the aromatic ring with nitric acid | -111.7 | -105.9
CN=Cc1ccc(N)cc1 + C (methane) -> C=NC + Cc1ccc(N)cc1: exchange of groups with methane | 49.0 | 38.2
CN=Cc1ccc(N)cc1 + [H][H] (hydrogen) -> CNCc1ccc(N)cc1: hydrogenation of the C=N bond | -65.4 | -30.1
CN=Cc1ccc(N)cc1 + ClCl (chlorine) -> Nc1ccc(C=NCCl)cc1 + Cl (hydrogen chloride): chlorination of a saturated carbon | -119.6 | -117.5
CN=Cc1ccccc1 + ClCl (chlorine) -> CN=Cc1cccc(Cl)c1 + Cl (hydrogen chloride): chlorination of the aromatic ring | -122.7 | -120.8
CN=Cc1ccccc1 + ClCl (chlorine) -> CN=Cc1ccc(Cl)cc1 + Cl (hydrogen chloride): chlorination of the aromatic ring | -123.4 | -121.5
CN=Cc1ccccc1 + ClCl (chlorine) -> ClCN=Cc1ccccc1 + Cl (hydrogen chloride): chlorination of a saturated carbon | -116.9 | -115.0
CN=Cc1ccccc1 + O[N+](=O)[O-] (nitric acid) -> CN=Cc1ccccc1[N+](=O)[O-] + O (water): nitration of the aromatic ring with nitric acid | -109.8 | -103.8
CN=Cc1ccncc1 + ClCl (chlorine) -> ClCN=Cc1ccncc1 + Cl (hydrogen chloride): chlorination of a saturated carbon | -114.0 | -112.0
CN=Cc1ccncc1 + [H][H] (hydrogen) -> CNCc1ccncc1: hydrogenation of the C=N bond | -74.7 | -37.8
CN=Cc1ccncc1 + ClCl (chlorine) -> CN=Cc1ccnc(Cl)c1 + Cl (hydrogen chloride): chlorination of the aromatic ring | -128.6 | -126.5
CN=Cc1ccncc1 + O[N+](=O)[O-] (nitric acid) -> CN=Cc1ccnc([N+](=O)[O-])c1 + O (water): nitration of the aromatic ring with nitric acid | -120.0 | -114.5
COC(=O)C=NCB(O)O + C (methane) -> C=NCB(O)O + COC(C)=O (methyl acetate): exchange of groups with methane | 10.2 | -0.7
COC(=O)C=NCB(O)O + O (water) -> CO (methanol) + O=C(O)C=NCB(O)O: hydrolysis of the C(=O)-O bond | 16.2 | 12.1
COC(=O)C=NCB(O)O + [H][H] (hydrogen) -> COC(=O)CNCB(O)O: hydrogenation of the C=N bond | -91.3 | -54.8
COC(=O)C=NCB(O)O + C (methane) -> CC=NCB(O)O + COC=O (methyl formate): exchange of groups with methane | 15.3 | 6.3